Proton affinities of C=CC1CCN(C(C)=O)C1 (computed, isolated molecules, 298.15 K, ±2 kJ/mol)

ion formed              atom  proton affinity (kJ/mol)
C=CC1CCN(C(C)=[OH+])C1  O     929.3